# Isomers of C13H13Cl (calculated, gas phase, 298.15 K, from a machine-learned potential, ±1 kJ/mol)

isomer,ΔH relative to the lowest isomer listed (kJ/mol)
C=CC/C=C/C=C/c1ccc(Cl)cc1,0.0
C=CC/C=C\C=C\c1ccc(Cl)cc1,5.0
C=CC/C=C/C=C\c1ccc(Cl)cc1,9.6
C=CC/C=C\C=C/c1ccc(Cl)cc1,15.0